## Conformers, calculated (isolated molecules, atoms numbered as in the SMILES, hydrogens last, ±0.1 kcal/mol)

### C=C/C=C\N=[N+]=[N-]

conformer: shape | ΔE (kcal/mol)
1: C1-C2-C3-C4 180°; C3-C4-N5-N6 -180° | 0.00
2: C1-C2-C3-C4 1°; C3-C4-N5-N6 -180° | 2.85

### C=CC/C=C/N=[N+]=[N-]

1: C1-C2-C3-C4 -118°; C2-C3-C4-C5 -117°; C4-C5-N6-N7 180° | 0.00
2: C1-C2-C3-C4 9°; C2-C3-C4-C5 -116°; C4-C5-N6-N7 -180° | 0.02
3: C1-C2-C3-C4 115°; C2-C3-C4-C5 -13°; C4-C5-N6-N7 -179° | 0.09
4: C1-C2-C3-C4 122°; C2-C3-C4-C5 -118°; C4-C5-N6-N7 -179° | 0.48

### CC#C/C=C/N=[N+]=[N-]

conformer: shape; ΔE (kcal/mol)
1: C4-C5-N6-N7 180°; 0.00
2: C4-C5-N6-N7 180°; 0.01

### CC(=O)N/C=C\N=[N+]=[N-]

conformer: shape | ΔE (kcal/mol)
1: C1-C2-N4-C5 179°; C2-N4-C5-C6 -180°; C5-C6-N7-N8 179° | 0.00
2: C1-C2-N4-C5 178°; C2-N4-C5-C6 -179°; C5-C6-N7-N8 180° | 0.04
3: C1-C2-N4-C5 -1°; C2-N4-C5-C6 -180°; C5-C6-N7-N8 180° | 2.19

### CC(C)/C=C/N=[N+]=[N-]

1: C1-C2-C4-C5 -119°; C4-C5-N6-N7 -180° | 0.00
2: C1-C2-C4-C5 3°; C4-C5-N6-N7 -179° | 0.32

### CC(C)/C=C\N=[N+]=[N-]

1: C1-C2-C4-C5 119°; C4-C5-N6-N7 180° | 0.00
2: C1-C2-C4-C5 -12°; C4-C5-N6-N7 179° | 2.78